Electron affinities of radicals, calculated (isolated molecules, 298.15 K, from a machine-learned potential, ±0.5 kcal/mol)

radical: anion; electron affinity (kcal/mol)
- [NH]C1C=C(B(O)O)C1: [NH-]C1C=C(B(O)O)C1; 28.6
- CC(C)(C)CC([NH])O: CC(C)(C)CC([NH-])O; 35.9
- O=C[CH]Nc1cccc(CO)c1: O=C[CH-]Nc1cccc(CO)c1; 38.4
- C=Cc1cccc(C=C[CH]C(=O)OC)c1: C=Cc1cccc(C=C[CH-]C(=O)OC)c1; 45.9
- C#CC1CCC1[CH]C(C)=O: C#CC1CCC1[CH-]C(C)=O; 46.5
- C#CC1CCC1CC([CH2])=O: C#CC1CCC1CC([CH2-])=O; 46.8
- [O]Cc1cccc(NCC=O)c1: O=CCNc1cccc(C[O-])c1; 51.2
- CC(C)(C)CC(N)[O]: CC(C)(C)CC(N)[O-]; 51.9
- O=CC[N]c1cccc(CO)c1: O=CC[N-]c1cccc(CO)c1; 52.3
- CC(C)(C)CN=CC[S]: CC(C)(C)CN=CC[S-]; 54.8
- C#CCOC(=O)c1cccc([S])c1: C#CCOC(=O)c1cccc([S-])c1; 61.0
- NC1C=C(B([O])O)C1: NC1C=C(B([O-])O)C1; 72.1
- [C]#CC1CCC1CC(C)=O: [C-]#CC1CCC1CC(C)=O; 73.8
- [C]#CCOC(=O)c1cccc(S)c1: [C-]#CCOC(=O)c1cccc(S)c1; 79.5